# Computed bonds broken and formed (gas phase, 298.15 K, bond dissociation enthalpies in kJ/mol, ±3 kJ/mol)

CC(C)(C)c1ccc2c(C3CC3)c[nH]c2c1 + hydrogen peroxide (OO) -> hydroxycyclopropane (OC1CC1) + CC(C)(C)c1ccc2c(O)c[nH]c2c1
Broken: C-C in CC(C)(C)c1ccc2c(C3CC3)c[nH]c2c1 499, O-O in hydrogen peroxide (OO) 210
Formed: C-O in hydroxycyclopropane (OC1CC1) 430, C-O in CC(C)(C)c1ccc2c(O)c[nH]c2c1 472
ΔH = 709 - 902 = -193 kJ/mol